# Computed electron affinities of radicals (gas phase, 298.15 K, from a machine-learned potential, ±2 kJ/mol)

| radical | anion | electron affinity (kJ/mol) |
| --- | --- | --- |
| C#CC1CCCC[C]1C#N | C#CC1CCCC[C-]1C#N | 147 |
| CC[C](Cl)C(C)=O | CC[C-](Cl)C(C)=O | 176 |
| C[C](CCF)C(=O)OO | C[C-](CCF)C(=O)OO | 209 |
| N#C[CH]C=Cc1cccc(F)c1 | N#C[CH-]C=Cc1cccc(F)c1 | 211 |
| [CH2]C(=O)C(Cl)CC | [CH2-]C(=O)C(Cl)CC | 215 |
| CC(CCF)C(=O)O[O] | CC(CCF)C(=O)O[O-] | 250 |
| [NH]C(=O)c1cc(C2CC2)on1 | [NH-]C(=O)c1cc(C2CC2)on1 | 306 |
| [C]#CC1CCCCC1C#N | [C-]#CC1CCCCC1C#N | 328 |